Torsional energies (calculated, isolated molecules, the rest relaxed at each angle, atoms numbered as in the SMILES, hydrogens last, ±0.4 kJ/mol)

**C=C(C)c1cncs1**

C1-C2-C4-C5 angle (degrees),relative energy (kJ/mol)
0,7
30,6
60,9
90,15
120,11
150,3
180,0
210,3
240,11
270,15
300,9
330,6

**CS[C@@H](C)F**

C1-S2-C3-C4 angle (degrees),relative energy (kJ/mol)
0,18
30,20
60,16
90,15
120,14
150,4
180,0
210,10
240,21
270,13
300,4
330,7